Heats of reaction, calculated (gas phase, 298.15 K, ±3 kJ/mol)

| reaction | type | reaction enthalpy (kJ/mol) |
| --- | --- | --- |
| C[Si](C)(C)c1cnc[nH]1 + nitric acid (O[N+](=O)[O-]) ⇌ C[Si](C)(C)c1cnc([N+](=O)[O-])[nH]1 + water (O) | nitration of the aromatic ring with nitric acid | -113.4 |
| C[Si](C)(C)c1cnc[nH]1 + chlorine (ClCl) ⇌ C[Si](C)(C)c1cnc(Cl)[nH]1 + hydrogen chloride (Cl) | chlorination of the aromatic ring | -116.3 |
| C[Si](C)(C)c1cnc[nH]1 + chlorine (ClCl) ⇌ C[Si](C)(CCl)c1cnc[nH]1 + hydrogen chloride (Cl) | chlorination of a saturated carbon | -113.9 |
| C[Si](C)(C)c1cnc[nH]1 + chlorine (ClCl) ⇌ C[Si](C)(C)c1[nH]cnc1Cl + hydrogen chloride (Cl) | chlorination of the aromatic ring | -123.3 |
| C=Cc1ccc(-c2ccccc2)o1 + hydrogen chloride (Cl) ⇌ ClCCc1ccc(-c2ccccc2)o1 | addition of hydrogen chloride to the C=C bond | -47.4 |
| C=Cc1ccc(-c2ccccc2)o1 + methane (C) ⇌ ethylene (C=C) + Cc1ccc(-c2ccccc2)o1 | exchange of groups with methane | 32.6 |
| C=Cc1ccc(-c2ccccc2)o1 + hydrogen ([H][H]) ⇌ CCc1ccc(-c2ccccc2)o1 | hydrogenation of the C=C bond | -113.6 |
| C=Cc1ccc(-c2ccccc2)o1 + chlorine (ClCl) ⇌ C=Cc1ccc(-c2ccc(Cl)cc2)o1 + hydrogen chloride (Cl) | chlorination of the aromatic ring | -122.9 |
| CC(=O)NC1CCC([N+](=O)[O-])C1 + 3 hydrogen ([H][H]) ⇌ CC(=O)NC1CCC(N)C1 + 2 water (O) | reduction of the nitro group with hydrogen | -430.0 |
| CC(=O)NC1CCC([N+](=O)[O-])C1 + methane (C) ⇌ ethane (CC) + O=CNC1CCC([N+](=O)[O-])C1 | exchange of groups with methane | 38.0 |
| CC(=O)NC1CCC([N+](=O)[O-])C1 + water (O) ⇌ acetic acid (CC(=O)O) + NC1CCC([N+](=O)[O-])C1 | hydrolysis of the C(=O)-N bond | 26.5 |
| CC(=O)NC1CCC([N+](=O)[O-])C1 + chlorine (ClCl) ⇌ CC(=O)NC1(Cl)CCC([N+](=O)[O-])C1 + hydrogen chloride (Cl) | chlorination of a saturated carbon | -122.0 |
| CC(=O)CC(=O)CN(C)C + hydrogen cyanide (C#N) ⇌ CN(C)CC(=O)CC(C)(O)C#N | addition of hydrogen cyanide to the carbonyl group | -50.9 |
| CC(=O)CC(=O)CN(C)C + methane (C) ⇌ 2-butanone (CCC(C)=O) + CN(C)CC=O | exchange of groups with methane | 41.4 |
| CC(=O)CC(=O)CN(C)C + water (O) ⇌ CC(=O)CC(O)(O)CN(C)C | hydration of the carbonyl group | -37.6 |
| CC(=O)CC(=O)CN(C)C + hydrogen ([H][H]) ⇌ CC(O)CC(=O)CN(C)C | hydrogenation of the C=O bond | -64.3 |
| COC(=O)c1cnoc1 + methane (C) ⇌ methyl formate (COC=O) + Cc1cnoc1 | exchange of groups with methane | 37.0 |
| COC(=O)c1cnoc1 + chlorine (ClCl) ⇌ COC(=O)c1cnoc1Cl + hydrogen chloride (Cl) | chlorination of the aromatic ring | -103.6 |
| COC(=O)c1cnoc1 + nitric acid (O[N+](=O)[O-]) ⇌ COC(=O)c1cnoc1[N+](=O)[O-] + water (O) | nitration of the aromatic ring with nitric acid | -63.1 |
| COC(=O)c1cnoc1 + water (O) ⇌ methanol (CO) + O=C(O)c1cnoc1 | hydrolysis of the C(=O)-O bond | 22.5 |
| CCC1CC(NC(C)=O)CCC1O + methane (C) ⇌ ethane (CC) + CCC1CC(NC=O)CCC1O | exchange of groups with methane | 37.3 |
| CCC1CC(NC(C)=O)CCC1O + chlorine (ClCl) ⇌ CCC1CC(NC(C)=O)CC(Cl)C1O + hydrogen chloride (Cl) | chlorination of a saturated carbon | -137.6 |
| CCC1CC(NC(C)=O)CCC1O + chlorine (ClCl) ⇌ CC(=O)NC1CCC(O)C(C(C)Cl)C1 + hydrogen chloride (Cl) | chlorination of a saturated carbon | -132.3 |
| CCC1CC(NC(C)=O)CCC1O + water (O) ⇌ acetic acid (CC(=O)O) + CCC1CC(N)CCC1O | hydrolysis of the C(=O)-N bond | 24.1 |
| O=Cc1ccc2c(c1S(=O)(=O)c1ncn[nH]1)CCCC2 + water (O) ⇌ O=S(=O)(c1ncn[nH]1)c1c(C(O)O)ccc2c1CCCC2 | hydration of the carbonyl group | -28.7 |
| O=Cc1ccc2c(c1S(=O)(=O)c1ncn[nH]1)CCCC2 + methylamine (CN) ⇌ CN=Cc1ccc2c(c1S(=O)(=O)c1ncn[nH]1)CCCC2 + water (O) | imine formation with methylamine | -23.0 |
| O=Cc1ccc2c(c1S(=O)(=O)c1ncn[nH]1)CCCC2 + chlorine (ClCl) ⇌ O=Cc1ccc2c(c1S(=O)(=O)c1nc(Cl)n[nH]1)CCCC2 + hydrogen chloride (Cl) | chlorination of the aromatic ring | -109.9 |
| O=Cc1ccc2c(c1S(=O)(=O)c1ncn[nH]1)CCCC2 + hydrogen peroxide (OO) ⇌ O=C(O)c1ccc2c(c1S(=O)(=O)c1ncn[nH]1)CCCC2 + water (O) | oxidation of the C(=O)-H group with hydrogen peroxide | -369.2 |
| CC(=O)c1ccnc(C(C)=O)n1 + chlorine (ClCl) ⇌ CC(=O)c1ncc(Cl)c(C(C)=O)n1 + hydrogen chloride (Cl) | chlorination of the aromatic ring | -95.3 |
| CC(=O)c1ccnc(C(C)=O)n1 + chlorine (ClCl) ⇌ CC(=O)c1nccc(C(=O)CCl)n1 + hydrogen chloride (Cl) | chlorination of a saturated carbon | -99.3 |
| CC(=O)c1ccnc(C(C)=O)n1 + methylamine (CN) ⇌ CN=C(C)c1nccc(C(C)=O)n1 + water (O) | imine formation with methylamine | -7.1 |
| CN(C)C1CCCC(C(F)(F)F)O1 + chlorine (ClCl) ⇌ CN(CCl)C1CCCC(C(F)(F)F)O1 + hydrogen chloride (Cl) | chlorination of a saturated carbon | -135.1 |
| CN(C)C1CCCC(C(F)(F)F)O1 + chlorine (ClCl) ⇌ CN(C)C1CCCC(Cl)(C(F)(F)F)O1 + hydrogen chloride (Cl) | chlorination of a saturated carbon | -129.7 |
| CN(C)C1CCCC(C(F)(F)F)O1 + methane (C) ⇌ CC1CCCC(N(C)C)O1 + fluoroform (FC(F)F) | exchange of groups with methane | 24.0 |
| CCC(C)CCC=O + methane (C) ⇌ ethane (CC) + CCCCCC=O | exchange of groups with methane | 13.7 |
| CCC(C)CCC=O + water (O) ⇌ CCC(C)CCC(O)O | hydration of the carbonyl group | -28.8 |
| CCC(C)CCC=O + hydrogen cyanide (C#N) ⇌ CCC(C)CCC(O)C#N | addition of hydrogen cyanide to the carbonyl group | -54.5 |
| CCC(C)CCC=O + methanol (CO) ⇌ CCC(C)CCC(O)OC | addition of methanol to the carbonyl group | -48.6 |
| CCCC(=O)C(C)C + methane (C) ⇌ ethane (CC) + CCC(=O)C(C)C | exchange of groups with methane | 11.5 |
| CCCC(=O)C(C)C + water (O) ⇌ CCCC(O)(O)C(C)C | hydration of the carbonyl group | -17.6 |
| CCCC(=O)C(C)C + methylamine (CN) ⇌ CCCC(=NC)C(C)C + water (O) | imine formation with methylamine | 4.8 |
| CCCC(=O)C(C)C + hydroxylamine (NO) ⇌ CCCC(=NO)C(C)C + water (O) | oxime formation | -42.0 |
| N#Cc1cccc([N+](=O)[O-])c1 + water (O) ⇌ NC(=O)c1cccc([N+](=O)[O-])c1 | addition of water to the C≡N bond | -81.8 |
| N#Cc1cccc([N+](=O)[O-])c1 + chlorine (ClCl) ⇌ N#Cc1cccc([N+](=O)[O-])c1Cl + hydrogen chloride (Cl) | chlorination of the aromatic ring | -85.5 |
| N#Cc1cccc([N+](=O)[O-])c1 + chlorine (ClCl) ⇌ N#Cc1cc(Cl)cc([N+](=O)[O-])c1 + hydrogen chloride (Cl) | chlorination of the aromatic ring | -111.9 |
| N#Cc1cccc([N+](=O)[O-])c1 + nitric acid (O[N+](=O)[O-]) ⇌ N#Cc1ccc([N+](=O)[O-])c([N+](=O)[O-])c1 + water (O) | nitration of the aromatic ring with nitric acid | -70.7 |